Computed isomers (gas phase, 298.15 K):

C13H12F3NO (±0.03 eV):

isomer: ΔH relative to the lowest isomer listed (eV)
C#CCCN(C=O)Cc1ccc(C(F)(F)F)cc1: 0.975
C=C(C)C[C@@](O)(C#N)c1ccc(C(F)(F)F)cc1: 0.163
CN(C)c1ccc(-c2ccc(C(F)(F)F)cc2)o1: 0.105
CC(=O)NC1=C[C@@H](c2ccc(C(F)(F)F)cc2)C1: 0.088
NCc1oc(C(F)(F)F)cc1Cc1ccccc1: 0.042
NC(=O)/C(=C/c1ccc(C(F)(F)F)cc1)C1CC1: 0.000

C7H12N2O2 (±0.009 eV):

CC(=O)CC(=O)/N=C\N(C)C: 0.214
CC(=O)CC(=O)/N=C/N(C)C: 0.000